**Reaction thermochemistry, computed (gas phase, 298.15 K, from a machine-learned potential, ±0.03 eV)**

reaction	type	heat of reaction (eV)	ΔG (eV)
C=CC=CC(=O)O → C=CC=C (1,3-butadiene) + O=C=O (carbon dioxide)	loss of carbon dioxide	-0.161	-0.593
C=CC=CC(=O)O + [H][H] (hydrogen) → CCC=CC(=O)O	hydrogenation of the C=C bond	-1.155	-0.782
C=CC=CC(=O)O + [H][H] (hydrogen) → C=CCCC(=O)O	hydrogenation of the C=C bond	-1.021	-0.656
C=CC=CC(=O)O + C (methane) → C=CC=CC + O=CO (formic acid)	exchange of groups with methane	0.436	0.349
C=CC=CC(C)=O + C (methane) → C=CC=C (1,3-butadiene) + CC(C)=O (acetone)	exchange of groups with methane	0.262	0.184
C=CC=CC(C)=O + C (methane) → C=CC=CC=O + CC (ethane)	exchange of groups with methane	0.367	0.342
C=CC=CC(C)=O + CO (methanol) → C=CC=CC(C)(O)OC	addition of methanol to the carbonyl group	-0.251	0.321
C=CC=CC(C)=O + [H][H] (hydrogen) → C=CCCC(C)=O	hydrogenation of the C=C bond	-1.005	-0.647
C=CC=CC=CC(=C)C + C=CC=C (1,3-butadiene) → C=C(C)C=CC=CC1CC=CCC1	Diels-Alder reaction with 1,3-butadiene	-1.516	-0.881
C=CC=CC=CC(=C)C + O (water) → C=C(C)C=CC=CCCO	addition of water to the C=C bond	-0.204	0.277
C=CC=CC=CC(=C)C + C (methane) → C=CC (propene) + C=CC=CC=CC	exchange of groups with methane	0.430	0.325
C=CC=CC=CC(=C)C + [H][H] (hydrogen) → C=CC=CCCC(=C)C	hydrogenation of the C=C bond	-0.813	-0.457
C=CC=CC=CC(C)=O + C=CC=C (1,3-butadiene) → C=CC1CC=CCC1C=CC(C)=O	Diels-Alder reaction with 1,3-butadiene	-1.329	-0.698
C=CC=CC=CC(C)=O + C#N (hydrogen cyanide) → C=CC=CC=CC(C)(O)C#N	addition of hydrogen cyanide to the carbonyl group	-0.300	0.195
C=CC=CC=CC(C)=O + O (water) → C=CC=CC(O)CC(C)=O	addition of water to the C=C bond	-0.159	0.330
C=CC=CC=CC(C)=O + BrBr (bromine) → C=CC=CC(Br)C(Br)C(C)=O	addition of bromine to the C=C bond	-0.878	-0.382
C=CC=CC=CC(F)F + ClCl (chlorine) → C=CC=CC=CC(F)(F)Cl + Cl (hydrogen chloride)	chlorination of a saturated carbon	-1.280	-1.240
C=CC=CC=CC(F)F + Cl (hydrogen chloride) → C=CC(Cl)CC=CC(F)F	addition of hydrogen chloride to the C=C bond	-0.236	0.218
C=CC=CC=CC(F)F + [H][H] (hydrogen) → C=CC=CCCC(F)F	hydrogenation of the C=C bond	-1.112	-0.739
C=CC=CC=CC(F)F + C=C (ethylene) → FC(F)C=CC1C=CCCC1	Diels-Alder reaction with ethylene	-1.508	-0.906
C=CC=CC=CC1CO1 + O (water) → C=CC(O)CC=CC1CO1	addition of water to the C=C bond	-0.033	0.452
C=CC=CC=CC1CO1 + ClCl (chlorine) → C=CC=CC=CC1(Cl)CO1 + Cl (hydrogen chloride)	chlorination of a saturated carbon	-1.313	-1.283
C=CC=CC=CC1CO1 + Br (hydrogen bromide) → BrCCC=CC=CC1CO1	addition of hydrogen bromide to the C=C bond	-0.451	0.011
C=CC=CC=CC1CO1 + C (methane) → C=CC=CC=C + CC1CO1 (methyloxirane)	exchange of groups with methane	0.230	0.168
C=CC=CC=CC=C + Br (hydrogen bromide) → C=CC=CC(Br)CC=C	addition of hydrogen bromide to the C=C bond	-0.325	0.106
C=CC=CC=CC=C + O (water) → C=CC=CC(O)CC=C	addition of water to the C=C bond	-0.025	0.444
C=CC=CC=CC=C + C (methane) → C=CC=C (1,3-butadiene) + C=CC=CC	exchange of groups with methane	0.448	0.359
C=CC=CC=CC=C + C=C (ethylene) → C=CC=CC1C=CCCC1	Diels-Alder reaction with ethylene	-1.448	-0.858
C=CC=CC=CC=O + CN (methylamine) → C=CC=CC=CC=NC + O (water)	imine formation with methylamine	-0.244	-0.185
C=CC=CC=CC=O + NO (hydroxylamine) → C=CC=CC=CC=NO + O (water)	oxime formation	-0.599	-0.535
C=CC=CC=CC=O + C=CC=C (1,3-butadiene) → O=CC=CC=CC1CC=CCC1	Diels-Alder reaction with 1,3-butadiene	-1.535	-0.906
C=CC=CC=CC=O + C=C (ethylene) → O=CC=CC1C=CCCC1	Diels-Alder reaction with ethylene	-1.477	-0.870
C=CC=CC=CCC + C (methane) → C=CC (propene) + C=CC=CCC	exchange of groups with methane	0.406	0.317
C=CC=CC=CCC + BrBr (bromine) → CCC=CC=CC(Br)CBr	addition of bromine to the C=C bond	-1.082	-0.597
C=CC=CC=CCC + O (water) → CCC=CC=CC(C)O	addition of water to the C=C bond	-0.328	0.146
C=CC=CC=CCC + C=C (ethylene) → CCC=CC1C=CCCC1	Diels-Alder reaction with ethylene	-1.477	-0.875
C=CC=CC=CCO + C=CC=C (1,3-butadiene) → OCC=CC=CC1CC=CCC1	Diels-Alder reaction with 1,3-butadiene	-1.525	-0.896
C=CC=CC=CCO + BrBr (bromine) → OCC=CC=CC(Br)CBr	addition of bromine to the C=C bond	-0.960	-0.480
C=CC=CC=CCO + C=C (ethylene) → OCC=CC1C=CCCC1	Diels-Alder reaction with ethylene	-1.489	-0.890
C=CC=CC=CCO + ClCl (chlorine) → C=CC=CC=CC(O)Cl + Cl (hydrogen chloride)	chlorination of a saturated carbon	-1.437	-1.410
C=CC=CC=CCOC + Cl (hydrogen chloride) → C=CC(Cl)CC=CCOC	addition of hydrogen chloride to the C=C bond	-0.228	0.241
C=CC=CC=CCOC + ClCl (chlorine) → C=CC=CC=CCOCCl + Cl (hydrogen chloride)	chlorination of a saturated carbon	-1.435	-1.393
C=CC=CC=CCOC + C=CC=C (1,3-butadiene) → C=CC1CC=CCC1C=CCOC	Diels-Alder reaction with 1,3-butadiene	-1.328	-0.698
C=CC=CC=CCOC + C=C (ethylene) → COCC=CC1C=CCCC1	Diels-Alder reaction with ethylene	-1.487	-0.872
C=CC=CC=CO + C=CC=C (1,3-butadiene) → C=CC1CC=CCC1C=CO	Diels-Alder reaction with 1,3-butadiene	-1.295	-0.627
C=CC=CC=CO + [H][H] (hydrogen) → CCC=CC=CO	hydrogenation of the C=C bond	-1.097	-0.741
C=CC=CC=CO + Br (hydrogen bromide) → C=CC=CCC(O)Br	addition of hydrogen bromide to the C=C bond	-0.520	-0.069
C=CC=CC=CO + C (methane) → C=CC=C (1,3-butadiene) + CC=CO	exchange of groups with methane	0.430	0.335